Calculated electron affinities of radicals (gas phase, 298.15 K, machine-learned potential, ±1.9 kJ/mol):

radical	anion	electron affinity (kJ/mol)
[CH2]C(=O)SCCC#N	[CH2-]C(=O)SCCC#N	248.9
[CH2]C(=O)SCCF	[CH2-]C(=O)SCCF	229.5